Interaction energies (calculated, isolated molecules, molecules kept rigid in the shapes that they have in contact, zero with the same shapes far apart, machine-learned potential, ±0.4 kJ/mol)

OC(O)CBr and O, H···O:

distance (Å)  interaction energy (kJ/mol)
1.56          -16
1.76          -34
1.96          -38
2.16          -36
2.36          -31
2.66          -24
2.96          -18
3.46          -11
3.96          -6
4.96          -3
5.96          -1
7.96          0

SC1=C[C@@H](Cl)C1 and ClC(Cl)Cl, S···Cl:

distance (Å)  interaction energy (kJ/mol)
3.66          -13
3.86          -19
4.06          -21
4.26          -20
4.46          -18
4.76          -14
5.06          -11
5.56          -6
6.06          -4
7.06          -1
8.06          0
10.06         0

CC(=S)P(C)C and Br, P···Br:

distance (Å)  interaction energy (kJ/mol)
3.36          -12
3.56          -20
3.76          -22
3.96          -20
4.16          -18
4.46          -14
4.76          -10
5.26          -6
5.76          -4
6.76          -1
7.76          0
9.76          0

C[C@@](N)(O)C=O and OC=O, O···H:

distance (Å)  interaction energy (kJ/mol)
1.40          -8
1.60          -34
1.80          -39
2.00          -37
2.20          -31
2.50          -23
2.80          -17
3.30          -10
3.80          -6
4.80          -3
5.80          -1
7.80          0

C/C(O)=C/S and Nc1ccccc1, S···C:

distance (Å)  interaction energy (kJ/mol)
3.40          -16
3.60          -26
3.80          -28
4.00          -26
4.20          -23
4.50          -18
4.80          -14
5.30          -9
5.80          -5
6.80          -2
7.80          -1
9.80          0

c1ccsc1 and Fc1ccccc1, S···C:

distance (Å)  interaction energy (kJ/mol)
3.32          -5
3.52          -12
3.72          -14
3.92          -13
4.12          -11
4.42          -8
4.72          -6
5.22          -3
5.72          -2
6.72          -1
7.72          0
9.72          0